**Proton affinities, computed (gas phase, 298.15 K, ±2 kJ/mol)**

**CS(=O)(=O)C(O)C(=O)OCF**

ion formed: atom; proton affinity (kJ/mol)
- CS(=O)(=[OH+])C(O)C(=O)OCF: O; 802.8
- CS(=O)(=O)C(O)C(=[OH+])OCF: O; 796.9
- CS(=O)(=O)C([OH2+])C(=O)OCF: O; 762.0

**CS(=O)(=O)C(O)C(=O)OCS**

- CS(=O)(=O)C(O)C(=[OH+])OCS: O; 819.0
- CS(=O)(=[OH+])C(O)C(=O)OCS: O; 815.6
- CS(=O)(=O)C([OH2+])C(=O)OCS: O; 775.3
- CS(=O)(=O)C(O)C(=O)[OH+]CS: O; 747.5

**CS(=O)(=O)COC(=O)C(O)Br**

- CS(=O)(=[OH+])COC(=O)C(O)Br: O; 796.2
- CS(=O)(=O)COC(=[OH+])C(O)Br: O; 789.6
- CS(=O)(=O)C[OH+]C(=O)C(O)Br: O; 725.7

**CS(=O)(=O)COC(=O)C(O)C#N**

- CS(=O)(=[OH+])COC(=O)C(O)C#N: O; 797.1
- CS(=O)(=O)COC(=O)C(O)C#[NH+]: N; 786.1
- CS(=O)(=O)COC(=[OH+])C(O)C#N: O; 766.2
- CS(=O)(=O)C[OH+]C(=O)C(O)C#N: O; 693.7